Calculated electron affinities of radicals (isolated molecules, 298.15 K, ±0.02 eV):

| radical | anion | electron affinity (eV) |
| --- | --- | --- |
| Cn1nnc2c([Si](C)(C)C)c([O])ccc21 | Cn1nnc2c([Si](C)(C)C)c([O-])ccc21 | 2.563 |
| NCC([O])C[N+](=O)[O-] | NCC([O-])C[N+](=O)[O-] | 2.911 |